Conformers of CS(=O)(=O)c1ccnc(O)c1 (calculated, gas phase, atoms numbered as in the SMILES, hydrogens last, from a machine-learned potential, ±0.004 eV)

conformer: shape, relative energy (eV)
- 1: C1-S2-C5-C6 88°; N8-C9-O10-H17 1°, 0.000
- 2: C1-S2-C5-C6 -83°; N8-C9-O10-H17 -179°, 0.199